## Vibrations of OB(O)[C@@H]1NSC[C@@H]1N(Cn1cnnc1Br)C(F)F, C7H11BBrF2N5O2S, calculated (gas phase, harmonic)

Harmonic vibrations (cm^-1): 22, 32, 40, 53, 68, 106, 119, 125, 142, 155, 171, 188, 226, 257, 283, 297, 332, 348, 356, 403, 440, 499, 516, 542, 556, 593, 632, 650, 680, 685, 692, 711, 721, 755, 768, 796, 861, 877, 946, 947, 949, 984, 1004, 1029, 1032, 1034, 1066, 1085, 1106, 1122, 1137, 1150, 1215, 1224, 1230, 1239, 1278, 1296, 1319, 1348, 1358, 1362, 1384, 1393, 1410, 1442, 1452, 1468, 1472, 1481, 1493, 1509, 1535, 2983, 3065, 3067, 3108, 3143, 3162, 3202, 3302, 3484, 3688, 3845
Zero-point energy: 136.2 kcal/mol
Entropy at 298.15 K (vibrations below 60 cm^-1 counted as 60): 582.9 J/(mol K)
Rotational constants (GHz): 0.376, 0.197, 0.160